Geometry, computed (isolated molecules, Å, at the energy minimum):

**CC(=O)c1cccc(/C=C\CN)c1, C11H13NO**

26
CC(=O)c1cccc(/C=C\CN)c1
C 1.568 2.071 -1.099
C 0.983 0.335 1.023
C -0.569 1.515 -2.244
C 2.453 1.946 -0.039
H 0.107 -2.123 0.008
H -1.754 -0.273 -2.083
H -2.471 1.135 -1.329
H 1.772 2.729 -1.931
C 0.083 0.489 -0.037
O -0.269 2.215 -3.192
H 2.851 0.995 1.844
C -0.462 -2.430 0.886
H -2.292 -2.722 0.006
H 3.371 2.517 -0.029
N -1.872 -2.073 0.660
H -2.391 -2.163 1.525
C 0.080 -1.750 2.108
C 2.159 1.089 1.017
H -0.036 -2.286 3.043
C 0.375 1.345 -1.096
C -1.895 0.801 -2.193
H -2.441 1.014 -3.106
C 0.716 -0.571 2.150
H -0.320 -3.508 1.007
H 1.107 -0.247 3.108
H -0.854 -0.051 -0.006

Rotational constants (GHz): 1.061, 0.616, 0.404

**c1nc2cn[nH]c2c2c1CCCC2, C10H11N3**

24
c1nc2cn[nH]c2c2c1CCCC2
C -1.726 -0.911 1.018
C 0.212 0.237 -0.111
H -3.265 0.472 1.618
N 2.310 0.924 -1.341
H 2.290 1.925 -1.343
H -2.380 -1.700 0.643
C 3.116 -1.001 -1.810
N 1.279 -2.368 -0.743
C -1.429 1.557 1.257
C 1.901 -1.228 -1.104
C -0.427 -0.935 0.253
H -0.988 1.369 2.240
H -0.379 -3.088 0.211
C -2.417 0.444 0.934
C 1.409 0.053 -0.818
H -1.526 -1.149 2.067
N 3.347 0.291 -1.945
H 0.494 2.246 0.543
C 0.149 -2.188 -0.087
H -0.712 2.053 -0.714
H 3.807 -1.721 -2.211
H -2.811 0.593 -0.075
C -0.325 1.605 0.207
H -1.931 2.523 1.310

Rotational constants (GHz): 1.758, 0.645, 0.482

**ONc1ncnc2c[nH]cc12, C6H6N4O**

17
ONc1ncnc2c[nH]cc12
H -1.272 -2.266 -0.621
N 1.648 -1.042 -1.304
H 1.061 -1.437 -2.024
C -1.252 -1.324 -0.105
N -2.307 -0.904 0.647
H -2.792 0.783 1.873
H 2.939 0.298 -1.479
C -2.067 0.304 1.242
O 2.832 -0.577 -1.903
N 1.699 0.958 -0.182
H 1.708 2.729 0.888
H -3.157 -1.425 0.757
N -0.085 1.810 1.192
C -0.284 -0.340 0.005
C 1.025 -0.119 -0.503
C 1.100 1.864 0.660
C -0.796 0.686 0.858

Rotational constants (GHz): 2.173, 0.981, 0.677

**CS[C@@H]1[C@@H](F)[C@@]1(O[C@@](C)([C@H](C)c1cncs1)C(C)(C)C)[Si](C)(C)C, C18H32FNOS2Si**

56
CS[C@@H]1[C@@H](F)[C@@]1(O[C@@](C)([C@H](C)c1cncs1)C(C)(C)C)[Si](C)(C)C
C 0.682 2.174 1.583
H -1.523 4.987 2.352
H 0.337 -3.689 -1.570
H 1.824 -0.308 -1.566
H -0.567 -2.727 -2.732
H -2.290 -1.519 -2.806
C -2.839 0.264 -0.853
H -3.206 -0.742 -0.668
C -1.388 -2.310 -0.033
H -1.187 2.376 -1.333
C 3.347 -1.113 0.320
Si 2.230 -0.241 1.544
H 0.786 -0.232 -2.983
C -1.621 0.294 -1.789
H 2.084 -2.011 3.220
H 0.647 -0.997 3.292
H -2.380 2.134 -2.599
C -1.829 -1.989 1.220
H 4.113 -1.651 0.884
H 0.002 4.513 3.118
C -0.580 4.467 2.201
C -1.981 -0.503 -3.045
H 1.065 1.208 -2.022
C -1.438 1.762 -2.197
H 2.820 1.127 3.549
H -0.033 4.945 1.391
C 1.343 -1.489 2.611
C 0.188 -2.679 -1.952
H -2.622 0.740 0.100
H 0.787 -2.239 2.051
H 0.628 -1.798 -0.093
H -4.265 -4.071 0.856
H -3.646 0.820 -1.334
C 0.942 0.916 0.729
H 1.122 -2.360 -2.407
C 1.353 2.283 0.264
H -2.827 -0.017 -3.533
C 3.345 0.754 2.669
H -1.167 -0.544 -3.769
H 4.137 0.091 3.025
C -3.393 -3.445 0.742
H 3.812 1.595 2.161
S -2.449 -3.499 -0.692
F 2.690 2.588 0.208
S -0.982 2.762 1.771
H 1.305 2.277 2.461
C -0.299 -0.229 -1.117
H 2.837 -1.842 -0.309
H -0.682 1.894 -2.970
O -0.264 0.432 0.174
C 0.916 0.136 -1.968
C -0.210 -1.760 -0.793
H -1.367 -1.248 1.850
N -2.963 -2.627 1.657
H 0.800 2.741 -0.542
H 3.856 -0.397 -0.326

Rotational constants (GHz): 0.266, 0.155, 0.140